Bond dissociation enthalpy by substituent (calculated, isolated molecules, 298.15 K, from a machine-learned potential, ±0.6 kcal/mol):

| substituent | molecule | product | bond dissociation enthalpy (kcal/mol) |
| --- | --- | --- | --- |
| ethyl | CCc1ccc2nc(C(=O)OC)[nH]c2c1 | CCc1[c]cc2nc(C(=O)OC)[nH]c2c1 + [H] | 112.9 |
| formyl | COC(=O)c1nc2ccc(C=O)cc2[nH]1 | COC(=O)c1nc2c[c]c(C=O)cc2[nH]1 + [H] | 113.8 |
| carbamoyl | COC(=O)c1nc2ccc(C(N)=O)cc2[nH]1 | COC(=O)c1nc2c[c]c(C(N)=O)cc2[nH]1 + [H] | 111.1 |
| acetoxy | COC(=O)c1nc2ccc(OC(C)=O)cc2[nH]1 | COC(=O)c1nc2c[c]c(OC(C)=O)cc2[nH]1 + [H] | 115.1 |
| nitro | COC(=O)c1nc2ccc([N+](=O)[O-])cc2[nH]1 | COC(=O)c1nc2c[c]c([N+](=O)[O-])cc2[nH]1 + [H] | 115.8 |
| trifluoromethyl | COC(=O)c1nc2ccc(C(F)(F)F)cc2[nH]1 | COC(=O)c1nc2c[c]c(C(F)(F)F)cc2[nH]1 + [H] | 114.6 |
| mercapto | COC(=O)c1nc2ccc(S)cc2[nH]1 | COC(=O)c1nc2c[c]c(S)cc2[nH]1 + [H] | 113.2 |
| methoxy | COC(=O)c1nc2ccc(OC)cc2[nH]1 | COC(=O)c1nc2c[c]c(OC)cc2[nH]1 + [H] | 113.5 |
| methylthio | COC(=O)c1nc2ccc(SC)cc2[nH]1 | COC(=O)c1nc2c[c]c(SC)cc2[nH]1 + [H] | 112.2 |
| dimethylamino | COC(=O)c1nc2ccc(N(C)C)cc2[nH]1 | COC(=O)c1nc2c[c]c(N(C)C)cc2[nH]1 + [H] | 111.3 |
| isopropyl | COC(=O)c1nc2ccc(C(C)C)cc2[nH]1 | COC(=O)c1nc2c[c]c(C(C)C)cc2[nH]1 + [H] | 112.4 |
| vinyl | C=Cc1ccc2nc(C(=O)OC)[nH]c2c1 | C=Cc1[c]cc2nc(C(=O)OC)[nH]c2c1 + [H] | 112.5 |
| acetyl | COC(=O)c1nc2ccc(C(C)=O)cc2[nH]1 | COC(=O)c1nc2c[c]c(C(C)=O)cc2[nH]1 + [H] | 112.3 |
| methyl | COC(=O)c1nc2ccc(C)cc2[nH]1 | COC(=O)c1nc2c[c]c(C)cc2[nH]1 + [H] | 113.0 |
| cyano | COC(=O)c1nc2ccc(C#N)cc2[nH]1 | COC(=O)c1nc2c[c]c(C#N)cc2[nH]1 + [H] | 115.0 |
| chloro | COC(=O)c1nc2ccc(Cl)cc2[nH]1 | COC(=O)c1nc2c[c]c(Cl)cc2[nH]1 + [H] | 114.9 |
| cyclopropyl | COC(=O)c1nc2ccc(C3CC3)cc2[nH]1 | COC(=O)c1nc2c[c]c(C3CC3)cc2[nH]1 + [H] | 112.4 |
| ethynyl | C#Cc1ccc2nc(C(=O)OC)[nH]c2c1 | C#Cc1[c]cc2nc(C(=O)OC)[nH]c2c1 + [H] | 114.4 |
| H | COC(=O)c1nc2ccccc2[nH]1 | COC(=O)c1nc2c[c]ccc2[nH]1 + [H] | 113.2 |
| amino | COC(=O)c1nc2ccc(N)cc2[nH]1 | COC(=O)c1nc2c[c]c(N)cc2[nH]1 + [H] | 113.6 |
| tert-butyl | COC(=O)c1nc2ccc(C(C)(C)C)cc2[nH]1 | COC(=O)c1nc2c[c]c(C(C)(C)C)cc2[nH]1 + [H] | 111.7 |
| acetamido | COC(=O)c1nc2ccc(NC(C)=O)cc2[nH]1 | COC(=O)c1nc2c[c]c(NC(C)=O)cc2[nH]1 + [H] | 113.3 |
| aminomethyl | COC(=O)c1nc2ccc(CN)cc2[nH]1 | COC(=O)c1nc2c[c]c(CN)cc2[nH]1 + [H] | 112.6 |
| fluoro | COC(=O)c1nc2ccc(F)cc2[nH]1 | COC(=O)c1nc2c[c]c(F)cc2[nH]1 + [H] | 115.6 |
| methylsulfonyl | COC(=O)c1nc2ccc(S(C)(=O)=O)cc2[nH]1 | COC(=O)c1nc2c[c]c(S(C)(=O)=O)cc2[nH]1 + [H] | 114.7 |
| bromo | COC(=O)c1nc2ccc(Br)cc2[nH]1 | COC(=O)c1nc2c[c]c(Br)cc2[nH]1 + [H] | 114.4 |
| carboxy | COC(=O)c1nc2ccc(C(=O)O)cc2[nH]1 | COC(=O)c1nc2c[c]c(C(=O)O)cc2[nH]1 + [H] | 114.3 |
| hydroxymethyl | COC(=O)c1nc2ccc(CO)cc2[nH]1 | COC(=O)c1nc2c[c]c(CO)cc2[nH]1 + [H] | 113.2 |
| hydroxy | COC(=O)c1nc2ccc(O)cc2[nH]1 | COC(=O)c1nc2c[c]c(O)cc2[nH]1 + [H] | 113.6 |
| methoxycarbonyl | COC(=O)c1ccc2nc(C(=O)OC)[nH]c2c1 | COC(=O)c1[c]cc2nc(C(=O)OC)[nH]c2c1 + [H] | 114.1 |